## Calculated bond dissociation enthalpy by substituent (isolated molecules, 298.15 K, ±0.6 kcal/mol)

{"substituent": "acetyl", "molecule": "COS(=O)(=O)c1cccc(C(C)=O)c1", "product": "COS(=O)(=O)c1[c]ccc(C(C)=O)c1 + [H]", "bond_dissociation_enthalpy_kcal_per_mol": 114.9}
{"substituent": "dimethylphosphino", "molecule": "COS(=O)(=O)c1cccc(P(C)C)c1", "product": "COS(=O)(=O)c1[c]ccc(P(C)C)c1 + [H]", "bond_dissociation_enthalpy_kcal_per_mol": 115.0}
{"substituent": "propargyl", "molecule": "C#CCc1cccc(S(=O)(=O)OC)c1", "product": "C#CCc1cc[c]c(S(=O)(=O)OC)c1 + [H]", "bond_dissociation_enthalpy_kcal_per_mol": 115.0}
{"substituent": "isopropyl", "molecule": "COS(=O)(=O)c1cccc(C(C)C)c1", "product": "COS(=O)(=O)c1[c]ccc(C(C)C)c1 + [H]", "bond_dissociation_enthalpy_kcal_per_mol": 115.0}
{"substituent": "fluoromethyl", "molecule": "COS(=O)(=O)c1cccc(CF)c1", "product": "COS(=O)(=O)c1[c]ccc(CF)c1 + [H]", "bond_dissociation_enthalpy_kcal_per_mol": 115.2}
{"substituent": "chloromethyl", "molecule": "COS(=O)(=O)c1cccc(CCl)c1", "product": "COS(=O)(=O)c1[c]ccc(CCl)c1 + [H]", "bond_dissociation_enthalpy_kcal_per_mol": 115.3}
{"substituent": "isopropenyl", "molecule": "C=C(C)c1cccc(S(=O)(=O)OC)c1", "product": "C=C(C)c1cc[c]c(S(=O)(=O)OC)c1 + [H]", "bond_dissociation_enthalpy_kcal_per_mol": 115.3}
{"substituent": "methylsulfonyl", "molecule": "COS(=O)(=O)c1cccc(S(C)(=O)=O)c1", "product": "COS(=O)(=O)c1[c]ccc(S(C)(=O)=O)c1 + [H]", "bond_dissociation_enthalpy_kcal_per_mol": 115.4}

{"substituent": "tert-butyl", "molecule": "CC(C)(C)CNC(=O)NCC(=O)O", "product": "CC(C)(C)C[N]C(=O)NCC(=O)O + [H]", "bond_dissociation_enthalpy_kcal_per_mol": 102.0}
{"substituent": "cyclopropyl", "molecule": "O=C(O)CNC(=O)NCC1CC1", "product": "O=C(O)CNC(=O)[N]CC1CC1 + [H]", "bond_dissociation_enthalpy_kcal_per_mol": 103.0}
{"substituent": "carbamoyl", "molecule": "NC(=O)CNC(=O)NCC(=O)O", "product": "NC(=O)C[N]C(=O)NCC(=O)O + [H]", "bond_dissociation_enthalpy_kcal_per_mol": 103.3}
{"substituent": "formyl", "molecule": "O=CCNC(=O)NCC(=O)O", "product": "O=CC[N]C(=O)NCC(=O)O + [H]", "bond_dissociation_enthalpy_kcal_per_mol": 104.8}
{"substituent": "aminomethyl", "molecule": "NCCNC(=O)NCC(=O)O", "product": "NCC[N]C(=O)NCC(=O)O + [H]", "bond_dissociation_enthalpy_kcal_per_mol": 104.9}
{"substituent": "bromo", "molecule": "O=C(O)CNC(=O)NCBr", "product": "O=C(O)CNC(=O)[N]CBr + [H]", "bond_dissociation_enthalpy_kcal_per_mol": 106.1}
{"substituent": "methoxycarbonyl", "molecule": "COC(=O)CNC(=O)NCC(=O)O", "product": "COC(=O)C[N]C(=O)NCC(=O)O + [H]", "bond_dissociation_enthalpy_kcal_per_mol": 106.6}
{"substituent": "nitro", "molecule": "O=C(O)CNC(=O)NC[N+](=O)[O-]", "product": "O=C(O)CNC(=O)[N]C[N+](=O)[O-] + [H]", "bond_dissociation_enthalpy_kcal_per_mol": 107.8}

{"substituent": "nitro", "molecule": "COC(C[N+](=O)[O-])(OC)C(C)C", "product": "C[O] + CO[C](C[N+](=O)[O-])C(C)C", "bond_dissociation_enthalpy_kcal_per_mol": 84.8}
{"substituent": "isopropyl", "molecule": "COC(CC(C)C)(OC)C(C)C", "product": "C[O] + CO[C](CC(C)C)C(C)C", "bond_dissociation_enthalpy_kcal_per_mol": 86.5}
{"substituent": "acetoxy", "molecule": "COC(COC(C)=O)(OC)C(C)C", "product": "C[O] + CO[C](COC(C)=O)C(C)C", "bond_dissociation_enthalpy_kcal_per_mol": 86.7}
{"substituent": "carboxy", "molecule": "COC(CC(=O)O)(OC)C(C)C", "product": "C[O] + CO[C](CC(=O)O)C(C)C", "bond_dissociation_enthalpy_kcal_per_mol": 88.1}
{"substituent": "phenoxy", "molecule": "COC(COc1ccccc1)(OC)C(C)C", "product": "C[O] + CO[C](COc1ccccc1)C(C)C", "bond_dissociation_enthalpy_kcal_per_mol": 88.4}
{"substituent": "2-furyl", "molecule": "COC(Cc1ccco1)(OC)C(C)C", "product": "C[O] + CO[C](Cc1ccco1)C(C)C", "bond_dissociation_enthalpy_kcal_per_mol": 88.4}
{"substituent": "acetamido", "molecule": "COC(CNC(C)=O)(OC)C(C)C", "product": "C[O] + CO[C](CNC(C)=O)C(C)C", "bond_dissociation_enthalpy_kcal_per_mol": 88.9}
{"substituent": "H", "molecule": "COC(C)(OC)C(C)C", "product": "C[O] + CO[C](C)C(C)C", "bond_dissociation_enthalpy_kcal_per_mol": 89.8}